Computed conformers of NCC1CCN(CO)CC1 (gas phase, atoms numbered as in the SMILES, hydrogens last, from a machine-learned potential, ±0.1 kcal/mol)

| conformer | shape | energy above the lowest (kcal/mol) |
| --- | --- | --- |
| 1 | H11-N1-C2-C3 68°; N1-C2-C3-C4 -175°; C5-N6-C7-O8 61°; N6-C7-O8-H22 75°; C2 on C3 equatorial; C7 on N6 equatorial | 0.00 |
| 2 | H11-N1-C2-C3 169°; N1-C2-C3-C4 62°; C5-N6-C7-O8 -70°; N6-C7-O8-H22 -52°; C2 on C3 equatorial; C7 on N6 equatorial | 0.69 |
| 3 | H11-N1-C2-C3 59°; N1-C2-C3-C4 -62°; C5-N6-C7-O8 167°; N6-C7-O8-H22 -53°; C2 on C3 equatorial; C7 on N6 equatorial | 0.71 |
| 4 | H11-N1-C2-C3 -175°; N1-C2-C3-C4 63°; C5-N6-C7-O8 -64°; N6-C7-O8-H22 179°; C2 on C3 equatorial; C7 on N6 equatorial | 1.04 |
| 5 | H11-N1-C2-C3 59°; N1-C2-C3-C4 -62°; C5-N6-C7-O8 -64°; N6-C7-O8-H22 177°; C2 on C3 equatorial; C7 on N6 equatorial | 1.60 |